**Computed deprotonation enthalpies (gas phase, 298.15 K, ±0.6 kcal/mol)**

**CC(C)(C)c1nccc(N)n1**

ion formed	atom	deprotonation enthalpy (kcal/mol)
CC(C)(C)c1nccc([NH-])n1	N	352.2

**CC(C)(C)c1nccc(S(C)(=O)=O)n1**

ion formed	atom	deprotonation enthalpy (kcal/mol)
[CH2-]S(=O)(=O)c1ccnc(C(C)(C)C)n1	C	356.8